## Bond strengths, calculated (gas phase, 298.15 K, machine-learned potential, ±2 kJ/mol)

### CN(C)CC(N)CC(F)(F)F

bond: radicals formed; bond dissociation enthalpy (kJ/mol)
- C-C: [CH2]N(C)C + N[CH]CC(F)(F)F; 314.1
- C-N: methyl radical ([CH3]) + C[N]CC(N)CC(F)(F)F; 326.8
- C-N: C[N]C + [CH2]C(N)CC(F)(F)F; 341.0
- C-C: CN(C)C[CH]N + [CH2]C(F)(F)F; 355.2
- C-N: CN(C)C[CH]CC(F)(F)F + amino radical ([NH2]); 361.8
- C-H: CN(C)C[C](N)CC(F)(F)F + hydrogen atom ([H]); 373.8
- C-H: [CH2]N(C)CC(N)CC(F)(F)F + hydrogen atom ([H]); 394.7
- C-H: CN(C)[CH]C(N)CC(F)(F)F + hydrogen atom ([H]); 398.2
- C-C: [CH2]C(N)CN(C)C + F[C](F)F; 425.7
- N-H: CN(C)CC([NH])CC(F)(F)F + hydrogen atom ([H]); 425.9
- C-H: CN(C)CC(N)[CH]C(F)(F)F + hydrogen atom ([H]); 427.9
- C-F: CN(C)CC(N)C[C](F)F + fluorine atom ([F]); 534.2

### CN(C)CC(N)CC(N)=O

- C-C: [CH2]N(C)C + N[CH]CC(N)=O; 313.3
- C-N: methyl radical ([CH3]) + C[N]CC(N)CC(N)=O; 320.9
- C-C: CN(C)C[CH]N + [CH2]C(N)=O; 333.3
- C-N: C[N]C + [CH2]C(N)CC(N)=O; 335.8
- C-N: CN(C)C[CH]CC(N)=O + amino radical ([NH2]); 355.6
- C-H: CN(C)C[C](N)CC(N)=O + hydrogen atom ([H]); 370.5
- C-C: [CH2]C(N)CN(C)C + N[C]=O; 372.1
- C-H: [CH2]N(C)CC(N)CC(N)=O + hydrogen atom ([H]); 383.8
- C-H: CN(C)[CH]C(N)CC(N)=O + hydrogen atom ([H]); 385.2
- C-H: CN(C)CC(N)[CH]C(N)=O + hydrogen atom ([H]); 405.7
- C-N: CN(C)CC(N)C[C]=O + amino radical ([NH2]); 413.1
- N-H: CN(C)CC([NH])CC(N)=O + hydrogen atom ([H]); 416.5
- N-H: CN(C)CC(N)CC([NH])=O + hydrogen atom ([H]); 474.3

### CN(C)CC(N)CC=O

- C-C: [CH2]N(C)C + N[CH]CC=O; 316.4
- C-C: CN(C)C[CH]N + [CH2]C=O; 318.7
- C-N: methyl radical ([CH3]) + C[N]CC(N)CC=O; 330.5
- C-N: C[N]C + [CH2]C(N)CC=O; 339.4
- C-C: [CH2]C(N)CN(C)C + formyl radical ([CH]=O); 357.2
- C-N: CN(C)C[CH]CC=O + amino radical ([NH2]); 367.2
- C-H: CN(C)CC(N)C[C]=O + hydrogen atom ([H]); 374.9
- C-H: CN(C)C[C](N)CC=O + hydrogen atom ([H]); 376.0
- C-H: CN(C)CC(N)[CH]C=O + hydrogen atom ([H]); 385.8
- C-H: CN(C)[CH]C(N)CC=O + hydrogen atom ([H]); 390.7
- C-H: [CH2]N(C)CC(N)CC=O + hydrogen atom ([H]); 395.1
- N-H: CN(C)CC([NH])CC=O + hydrogen atom ([H]); 427.1